## Conformers (calculated, isolated molecules, atoms numbered as in the SMILES, hydrogens last, machine-learned potential, ±0.4 kJ/mol)

### COCc1cc(-c2ccc(F)cc2)on1

conformer,shape,relative energy (kJ/mol)
1,C1-O2-C3-C4 70°; O2-C3-C4-C5 53°; C5-C6-C7-C8 -3°,0.00
2,C1-O2-C3-C4 179°; O2-C3-C4-C5 -40°; C5-C6-C7-C8 0°,2.76
3,C1-O2-C3-C4 -69°; O2-C3-C4-C5 83°; C5-C6-C7-C8 -173°,9.33
4,C1-O2-C3-C4 -180°; O2-C3-C4-C5 -168°; C5-C6-C7-C8 -6°,16.72

### COCc1cc(-c2ccc(OC)cc2)no1

conformer,shape,relative energy (kJ/mol)
1,C1-O2-C3-C4 -180°; O2-C3-C4-C5 1°; C5-C6-C7-C8 11°; C9-C10-O11-C12 1°,0.00
2,C1-O2-C3-C4 -180°; O2-C3-C4-C5 -2°; C5-C6-C7-C8 -172°; C9-C10-O11-C12 0°,0.05
3,C1-O2-C3-C4 70°; O2-C3-C4-C5 44°; C5-C6-C7-C8 176°; C9-C10-O11-C12 -179°,0.33
4,C1-O2-C3-C4 -70°; O2-C3-C4-C5 -45°; C5-C6-C7-C8 4°; C9-C10-O11-C12 -179°,0.40

### COCc1cc(C(=O)O)on1

conformer,shape,relative energy (kJ/mol)
1,C1-O2-C3-C4 71°; O2-C3-C4-C5 54°; C5-C6-C7-O8 0°; C6-C7-O9-H18 180°,0.00
2,C1-O2-C3-C4 71°; O2-C3-C4-C5 55°; C5-C6-C7-O8 -180°; C6-C7-O9-H18 -180°,1.18
3,C1-O2-C3-C4 179°; O2-C3-C4-C5 -46°; C5-C6-C7-O8 1°; C6-C7-O9-H18 180°,1.94
4,C1-O2-C3-C4 -180°; O2-C3-C4-C5 0°; C5-C6-C7-O8 -180°; C6-C7-O9-H18 -180°,4.28
5,C1-O2-C3-C4 72°; O2-C3-C4-C5 53°; C5-C6-C7-O8 -1°; C6-C7-O9-H18 0°,6.81